## Computed conformers (isolated molecules, atoms numbered as in the SMILES, hydrogens last, from a machine-learned potential, ±0.4 kJ/mol)

### O=C(N[C@@H](O)[N+](=O)[O-])c1ccccc1

conformer,shape,energy above the lowest (kJ/mol)
1,O1-C2-N3-C4 8°; C2-N3-C4-O5 -51°; N3-C4-O5-H17 52°; N3-C4-N6-O7 55°; O1-C2-C9-C10 159°; hydrogen bond O5-H···O1 1.94 Å,0.0
2,O1-C2-N3-C4 11°; C2-N3-C4-O5 -47°; N3-C4-O5-H17 47°; N3-C4-N6-O7 60°; O1-C2-C9-C10 25°; hydrogen bond O5-H···O1 1.89 Å,1.0
3,O1-C2-N3-C4 -7°; C2-N3-C4-O5 158°; N3-C4-O5-H17 167°; N3-C4-N6-O7 15°; O1-C2-C9-C10 23°,3.0
4,O1-C2-N3-C4 -2°; C2-N3-C4-O5 142°; N3-C4-O5-H17 157°; N3-C4-N6-O7 -152°; O1-C2-C9-C10 -23°; hydrogen bond O5-H···O7 2.05 Å,3.7
5,O1-C2-N3-C4 5°; C2-N3-C4-O5 65°; N3-C4-O5-H17 -69°; N3-C4-N6-O7 154°; O1-C2-C9-C10 165°; hydrogen bond O5-H···O1 2.24 Å,9.2

### O=C(N[C@@H](S)Br)c1ccccc1

conformer,shape,energy above the lowest (kJ/mol)
1,O1-C2-N3-C4 -7°; C2-N3-C4-S5 156°; N3-C4-S5-H15 -61°; O1-C2-C7-C8 -161°,0.0
2,O1-C2-N3-C4 -7°; C2-N3-C4-S5 153°; N3-C4-S5-H15 163°; O1-C2-C7-C8 23°,1.7
3,O1-C2-N3-C4 5°; C2-N3-C4-S5 81°; N3-C4-S5-H15 -65°; O1-C2-C7-C8 159°,3.2
4,O1-C2-N3-C4 -6°; C2-N3-C4-S5 154°; N3-C4-S5-H15 79°; O1-C2-C7-C8 -155°,4.5
5,O1-C2-N3-C4 6°; C2-N3-C4-S5 91°; N3-C4-S5-H15 -64°; O1-C2-C7-C8 -158°,6.5